Calculated isomers (isolated molecules, 298.15 K, ±0.4 kcal/mol)

C8H14BFN4O5S3:

isomer	ΔH relative to the lowest isomer listed (kcal/mol)
CC(C)OB(O)[C@H]1CN[C@@](S)(NS(=O)(=O)c2nnc(F)s2)O1	4.0
CC(C)OB(O)[C@H]1CN[C@](S)(NS(=O)(=O)c2nnc(F)s2)O1	0.0

C6H12N2O:

isomer	ΔH relative to the lowest isomer listed (kcal/mol)
CN(C)C/N=C/CC=O	36.3
CC(=O)C/C=N/CCN	19.5
CC/C=N/CNC(C)=O	3.5
NCC/C=C/CC(N)=O	2.0
CCC/C=N/CC(N)=O	0.0